# Bond lengths and angles (computed, gas phase, atoms numbered as in the SMILES, hydrogens last)

## NC(=O)[C@]1(OC(F)(F)F)C[C@H]2CC[C@H]2CCN1

bond: length (Å)
N1-C2: 1.351
C2=O3: 1.215
C2-C4: 1.545
C4-O5: 1.491
O5-C6: 1.340
C6-F7: 1.336
C6-F8: 1.333
C6-F9: 1.331
C4-C10: 1.524
C10-C11: 1.521
C11-C12: 1.550
C12-C13: 1.544
C13-C14: 1.542
C14-C15: 1.520
C15-C16: 1.523
C16-N17: 1.453
N17-C4: 1.401
C14-C11: 1.560
N1-H18: 1.003
N1-H19: 1.004
C10-H20: 1.091
C10-H21: 1.090
C11-H22: 1.090
C12-H23: 1.088
C12-H24: 1.089
C13-H25: 1.088
C13-H26: 1.090
C14-H27: 1.092
C15-H28: 1.094
C15-H29: 1.094
C16-H30: 1.090
C16-H31: 1.090
N17-H32: 1.011

angle: value (degrees)
N1-C2-O3: 124.0
N1-C2-C4: 114.9
O3-C2-C4: 120.9
C2-C4-O5: 107.3
C2-C4-C10: 110.1
C2-C4-N17: 108.6
O5-C4-C10: 101.2
O5-C4-N17: 112.6
C10-C4-N17: 116.5
C4-O5-C6: 118.3
O5-C6-F7: 113.2
O5-C6-F8: 107.7
O5-C6-F9: 113.3
F7-C6-F8: 107.5

## NC(=O)[C@]1(OC(F)(F)F)C[C@H]2CC[C@@H]2CCN1

bond: length (Å)
N1-C2: 1.350
C2=O3: 1.215
C2-C4: 1.547
C4-O5: 1.483
O5-C6: 1.342
C6-F7: 1.335
C6-F8: 1.332
C6-F9: 1.332
C4-C10: 1.541
C10-C11: 1.511
C11-C12: 1.543
C12-C13: 1.552
C13-C14: 1.542
C14-C15: 1.507
C15-C16: 1.533
C16-N17: 1.454
N17-C4: 1.404
C14-C11: 1.536
N1-H18: 1.003
N1-H19: 1.004
C10-H20: 1.091
C10-H21: 1.091
C11-H22: 1.094
C12-H23: 1.090
C12-H24: 1.087
C13-H25: 1.087
C13-H26: 1.090
C14-H27: 1.097
C15-H28: 1.094
C15-H29: 1.093
C16-H30: 1.090
C16-H31: 1.092
N17-H32: 1.009

angle: value (degrees)
N1-C2-O3: 123.8
N1-C2-C4: 115.0
O3-C2-C4: 121.0
C2-C4-O5: 107.9
C2-C4-C10: 108.6
C2-C4-N17: 107.1
O5-C4-C10: 102.0
O5-C4-N17: 112.7
C10-C4-N17: 118.1
C4-O5-C6: 118.6
O5-C6-F7: 113.5
O5-C6-F8: 113.2
O5-C6-F9: 107.5
F7-C6-F8: 107.6